# Conformers, computed (isolated molecules, atoms numbered as in the SMILES, hydrogens last, machine-learned potential, ±0.004 eV)

## COC(=O)/C=C\C(=O)CC(=O)OC

conformer  shape                                                                                      relative energy (eV)
1          C1-O2-C3-O4 0°; O2-C3-C5-C6 176°; C5-C6-C7-O8 -102°; C6-C7-C9-C10 64°; C7-C9-C10-O11 -11°  0.000
2          C1-O2-C3-O4 5°; O2-C3-C5-C6 156°; C5-C6-C7-O8 131°; C6-C7-C9-C10 -23°; C7-C9-C10-O11 112°  0.030
3          C1-O2-C3-O4 -1°; O2-C3-C5-C6 -168°; C5-C6-C7-O8 -155°; C6-C7-C9-C10 43°; C7-C9-C10-O11 9°  0.060
4          C1-O2-C3-O4 0°; O2-C3-C5-C6 177°; C5-C6-C7-O8 135°; C6-C7-C9-C10 -26°; C7-C9-C10-O11 -20°  0.063

## COC(=O)/C=C/C(=O)CC(C)=O

conformer  shape                                                                                         relative energy (eV)
1          C1-O2-C3-O4 0°; O2-C3-C5-C6 178°; C5-C6-C7-O8 -169°; C6-C7-C9-C10 -84°; C7-C9-C10-C11 -79°    0.000
2          C1-O2-C3-O4 -1°; O2-C3-C5-C6 -178°; C5-C6-C7-O8 -170°; C6-C7-C9-C10 -82°; C7-C9-C10-C11 -77°  0.000
3          C1-O2-C3-O4 0°; O2-C3-C5-C6 1°; C5-C6-C7-O8 170°; C6-C7-C9-C10 84°; C7-C9-C10-C11 78°         0.030
4          C1-O2-C3-O4 0°; O2-C3-C5-C6 -177°; C5-C6-C7-O8 -6°; C6-C7-C9-C10 78°; C7-C9-C10-C11 87°       0.043
5          C1-O2-C3-O4 0°; O2-C3-C5-C6 2°; C5-C6-C7-O8 -6°; C6-C7-C9-C10 75°; C7-C9-C10-C11 87°          0.059

## COC(=O)/C=C\C(=O)CC(F)F

conformer  shape                                                                                          relative energy (eV)
1          C1-O2-C3-O4 0°; O2-C3-C5-C6 177°; C5-C6-C7-O8 116°; C6-C7-C9-C10 -108°; C7-C9-C10-F11 -180°    0.000
2          C1-O2-C3-O4 -1°; O2-C3-C5-C6 -177°; C5-C6-C7-O8 100°; C6-C7-C9-C10 -170°; C7-C9-C10-F11 -170°  0.007
3          C1-O2-C3-O4 0°; O2-C3-C5-C6 178°; C5-C6-C7-O8 -107°; C6-C7-C9-C10 135°; C7-C9-C10-F11 -69°     0.016
4          C1-O2-C3-O4 0°; O2-C3-C5-C6 -177°; C5-C6-C7-O8 104°; C6-C7-C9-C10 177°; C7-C9-C10-F11 167°     0.047
5          C1-O2-C3-O4 0°; O2-C3-C5-C6 -175°; C5-C6-C7-O8 101°; C6-C7-C9-C10 -68°; C7-C9-C10-F11 63°      0.056